**Bonds broken and formed (computed, gas phase, 298.15 K, bond dissociation enthalpies in kcal/mol, ±0.5 kcal/mol)**

2-cyanomethylfuran, N#CCc1ccco1 + chlorine, ClCl -> hydrogen chloride, Cl + N#CC(Cl)c1ccco1: ΔH -23.6 kcal/mol
  broken: H-C in 2-cyanomethylfuran, N#CCc1ccco1 77.9, Cl-Cl in chlorine, ClCl 57.8
  formed: H-Cl in hydrogen chloride, Cl 103.0, C-Cl in N#CC(Cl)c1ccco1 56.3